Calculated bonds broken and formed (gas phase, 298.15 K, bond dissociation enthalpies in kJ/mol, ±2 kJ/mol):

ClCC1C=CNC=C1 + OO (hydrogen peroxide) → OC(Cl)C1C=CNC=C1 + O (water)
Broken: C-H in ClCC1C=CNC=C1 410.6, O-O in OO (hydrogen peroxide) 209.5
Formed: C-O in OC(Cl)C1C=CNC=C1 411.5, H-O in O (water) 496.4
ΔH = 620.1 - 907.9 = -287.8 kJ/mol

CC(=O)CCCCCF + S (hydrogen sulfide) → FCCCS + CCC(C)=O (2-butanone)
Broken: C-C in CC(=O)CCCCCF 374.6, S-H in S (hydrogen sulfide) 380.5
Formed: C-S in FCCCS 313.6, C-H in CCC(C)=O (2-butanone) 425.4
ΔH = 755.1 - 739.0 = 16.1 kJ/mol

C=CC(N)C(=O)OCF + ClCl (chlorine) → C=CCl (vinyl chloride) + NC(Cl)C(=O)OCF
Broken: C-C in C=CC(N)C(=O)OCF 333.0, Cl-Cl in ClCl (chlorine) 242.0
Formed: C-Cl in C=CCl (vinyl chloride) 396.0, C-Cl in NC(Cl)C(=O)OCF 271.8
ΔH = 575.0 - 667.8 = -92.8 kJ/mol